## Reaction enthalpies from bond strengths, calculated (gas phase, 298.15 K, bond dissociation enthalpies in kJ/mol, ±2 kJ/mol)

CC(=O)c1ncc(C=O)cn1 + BrBr (bromine) → CC(=O)c1ncc(Br)cn1 + O=CBr: ΔH -24.2 kJ/mol
  broken: C-C in CC(=O)c1ncc(C=O)cn1 410.0, Br-Br in BrBr (bromine) 192.5
  formed: C-Br in CC(=O)c1ncc(Br)cn1 343.6, C-Br in O=CBr 283.1